# Vibrations of CN(C)[C@H](O)c1cncnc1N(C(=O)[C@H]1COCSC1)C(F)(F)F, C13H17F3N4O3S (computed, isolated molecules, harmonic)

Frequencies (harmonic, cm-1): 23, 48, 52, 55, 68, 81, 95, 112, 116, 124, 133, 160, 190, 215, 228, 241, 251, 258, 268, 283, 303, 315, 333, 344, 370, 378, 404, 415, 432, 437, 455, 516, 532, 548, 573, 598, 612, 624, 672, 677, 708, 710, 737, 759, 812, 847, 860, 866, 873, 882, 942, 961, 964, 984, 1019, 1021, 1023, 1063, 1065, 1077, 1108, 1120, 1136, 1140, 1182, 1188, 1192, 1198, 1214, 1224, 1233, 1238, 1246, 1253, 1268, 1276, 1317, 1321, 1330, 1332, 1342, 1348, 1391, 1396, 1416, 1428, 1443, 1451, 1471, 1477, 1477, 1483, 1489, 1494, 1503, 1514, 1526, 1601, 1624, 1794, 2957, 2988, 2994, 3000, 3041, 3048, 3083, 3086, 3101, 3123, 3130, 3136, 3142, 3163, 3197, 3208, 3847
Zero-point energy: 826 kJ/mol
Entropy at 298.15 K (vibrations below 60 cm^-1 counted as 60): 656.4 J/(mol K)
Rotational constants (GHz): 0.286, 0.216, 0.183